Conformers (computed, isolated molecules, atoms numbered as in the SMILES, hydrogens last, ±0.1 kcal/mol)

CP(C)/C=N/OC(=O)C[Si](C)(C)C

| conformer | shape | energy above the lowest (kcal/mol) |
| --- | --- | --- |
| 1 | C1-P2-C4-N5 18°; C4-N5-O6-C7 172°; N5-O6-C7-O8 -7°; O6-C7-C9-Si10 -97°; C7-C9-Si10-C11 -69° | 0.00 |
| 2 | C1-P2-C4-N5 18°; C4-N5-O6-C7 172°; N5-O6-C7-O8 -7°; O6-C7-C9-Si10 -94°; C7-C9-Si10-C11 177° | 0.02 |
| 3 | C1-P2-C4-N5 -118°; C4-N5-O6-C7 -173°; N5-O6-C7-O8 -2°; O6-C7-C9-Si10 -95°; C7-C9-Si10-C11 52° | 0.08 |
| 4 | C1-P2-C4-N5 14°; C4-N5-O6-C7 173°; N5-O6-C7-O8 179°; O6-C7-C9-Si10 -91°; C7-C9-Si10-C11 53° | 0.12 |
| 5 | C1-P2-C4-N5 -18°; C4-N5-O6-C7 -180°; N5-O6-C7-O8 180°; O6-C7-C9-Si10 -91°; C7-C9-Si10-C11 53° | 0.13 |

CP(C)/C=N\OC(=O)C[Si](C)(C)C

| conformer | shape | energy above the lowest (kcal/mol) |
| --- | --- | --- |
| 1 | C1-P2-C4-N5 -161°; C4-N5-O6-C7 175°; N5-O6-C7-O8 -180°; O6-C7-C9-Si10 -92°; C7-C9-Si10-C11 -69° | 0.00 |
| 2 | C1-P2-C4-N5 -61°; C4-N5-O6-C7 -176°; N5-O6-C7-O8 -176°; O6-C7-C9-Si10 90°; C7-C9-Si10-C11 64° | 0.03 |
| 3 | C1-P2-C4-N5 169°; C4-N5-O6-C7 168°; N5-O6-C7-O8 -6°; O6-C7-C9-Si10 -97°; C7-C9-Si10-C11 -61° | 0.44 |
| 4 | C1-P2-C4-N5 -66°; C4-N5-O6-C7 -173°; N5-O6-C7-O8 3°; O6-C7-C9-Si10 -78°; C7-C9-Si10-C11 -157° | 0.45 |
| 5 | C1-P2-C4-N5 -167°; C4-N5-O6-C7 -175°; N5-O6-C7-O8 -3°; O6-C7-C9-Si10 -89°; C7-C9-Si10-C11 -177° | 0.45 |

CP(C)/C=N/OC(=O)Cc1ccccc1

| conformer | shape | energy above the lowest (kcal/mol) |
| --- | --- | --- |
| 1 | C1-P2-C4-N5 19°; C4-N5-O6-C7 173°; N5-O6-C7-O8 179°; O6-C7-C9-C10 -73°; C7-C9-C10-C11 -44° | 0.00 |
| 2 | C1-P2-C4-N5 -18°; C4-N5-O6-C7 -171°; N5-O6-C7-O8 -1°; O6-C7-C9-C10 -83°; C7-C9-C10-C11 -67° | 0.46 |
| 3 | C1-P2-C4-N5 120°; C4-N5-O6-C7 176°; N5-O6-C7-O8 -3°; O6-C7-C9-C10 -88°; C7-C9-C10-C11 107° | 0.53 |
| 4 | C1-P2-C4-N5 119°; C4-N5-O6-C7 174°; N5-O6-C7-O8 -4°; O6-C7-C9-C10 -93°; C7-C9-C10-C11 112° | 0.55 |
| 5 | C1-P2-C4-N5 119°; C4-N5-O6-C7 167°; N5-O6-C7-O8 -8°; O6-C7-C9-C10 -90°; C7-C9-C10-C11 -76° | 0.60 |

CP(C)/C=N\OC(=O)Cc1ccccc1

| conformer | shape | energy above the lowest (kcal/mol) |
| --- | --- | --- |
| 1 | C1-P2-C4-N5 170°; C4-N5-O6-C7 -170°; N5-O6-C7-O8 5°; O6-C7-C9-C10 -52°; C7-C9-C10-C11 -72° | 0.00 |
| 2 | C1-P2-C4-N5 66°; C4-N5-O6-C7 -170°; N5-O6-C7-O8 5°; O6-C7-C9-C10 -53°; C7-C9-C10-C11 112° | 0.06 |
| 3 | C1-P2-C4-N5 -58°; C4-N5-O6-C7 152°; N5-O6-C7-O8 173°; O6-C7-C9-C10 -71°; C7-C9-C10-C11 122° | 0.66 |
| 4 | C1-P2-C4-N5 164°; C4-N5-O6-C7 172°; N5-O6-C7-O8 176°; O6-C7-C9-C10 -75°; C7-C9-C10-C11 -58° | 1.14 |

CP(C)/C=N\OC(=O)Cc1ccncc1

| conformer | shape | energy above the lowest (kcal/mol) |
| --- | --- | --- |
| 1 | C1-P2-C4-N5 170°; C4-N5-O6-C7 -172°; N5-O6-C7-O8 5°; O6-C7-C9-C10 -39°; C7-C9-C10-C11 94° | 0.00 |
| 2 | C1-P2-C4-N5 -163°; C4-N5-O6-C7 -174°; N5-O6-C7-O8 -178°; O6-C7-C9-C10 75°; C7-C9-C10-C11 -124° | 1.06 |
| 3 | C1-P2-C4-N5 164°; C4-N5-O6-C7 171°; N5-O6-C7-O8 177°; O6-C7-C9-C10 -74°; C7-C9-C10-C11 -55° | 1.06 |

CP(C)CC(=O)O/N=C/C(F)F

| conformer | shape | energy above the lowest (kcal/mol) |
| --- | --- | --- |
| 1 | C1-P2-C4-C5 42°; P2-C4-C5-O6 80°; C4-C5-O7-N8 173°; C5-O7-N8-C9 176°; N8-C9-C10-F11 121° | 0.00 |
| 2 | C1-P2-C4-C5 174°; P2-C4-C5-O6 -85°; C4-C5-O7-N8 -176°; C5-O7-N8-C9 177°; N8-C9-C10-F11 -122° | 1.15 |